# Calculated conformers of C[C@H](C=O)Oc1cc(N)n[nH]1 (isolated molecules, atoms numbered as in the SMILES, hydrogens last, ±0.4 kJ/mol)

conformer: shape | energy above the lowest (kJ/mol)
1: C1-C2-C3-O4 81°; C1-C2-O5-C6 -173°; C2-O5-C6-C7 4°; C7-C8-N9-H18 -43° | 0.0
2: C1-C2-C3-O4 82°; C1-C2-O5-C6 -172°; C2-O5-C6-C7 2°; C7-C8-N9-H18 168° | 0.3
3: C1-C2-C3-O4 43°; C1-C2-O5-C6 -77°; C2-O5-C6-C7 -8°; C7-C8-N9-H18 -46° | 4.4
4: C1-C2-C3-O4 -122°; C1-C2-O5-C6 -158°; C2-O5-C6-C7 102°; C7-C8-N9-H18 169°; hydrogen bond N11-H···O4 2.19 Å | 6.2